**Geometry and vibrations, calculated (isolated molecules, Å, at the energy minimum)**

CSc1cocc1S(C)(=O)=O, C6H8O3S2:

Harmonic vibrations (cm^-1): 58, 95, 121, 133, 155, 170, 219, 245, 284, 299, 332, 393, 430, 494, 532, 576, 617, 662, 720, 783, 807, 853, 888, 976, 983, 989, 1005, 1064, 1077, 1174, 1185, 1233, 1262, 1350, 1353, 1359, 1378, 1458, 1468, 1474, 1499, 1549, 1585, 3055, 3056, 3151, 3162, 3173, 3175, 3289, 3296
Zero-point energy: 3.759 eV
Entropy at 298.15 K (vibrations below 60 cm^-1 counted as 60): 442.3 J/(mol K)
Rotational constants (GHz): 1.114, 0.815, 0.562

19
C6H8O3S2
C 0.5702 0.7222 -0.1513
H 1.8305 2.5467 -0.3124
C -1.8618 0.8733 -1.4236
C 1.6846 1.4829 -0.2845
C -0.3888 -2.1997 1.6171
C 2.3507 -0.5922 -0.3202
H -0.9398 -1.3099 1.9037
O 2.7788 0.6976 -0.3892
O -0.8821 2.8185 0.0053
S -1.0260 1.3936 0.0370
H 3.1041 -1.3538 -0.3985
S 0.0516 -2.1228 -0.1365
H -1.8417 -0.2136 -1.4593
H -2.8827 1.2371 -1.3289
H -1.3723 1.3146 -2.2866
H -1.0217 -3.0777 1.7247
O -1.6626 0.7593 1.1532
C 1.0029 -0.6557 -0.1711
H 0.5058 -2.3204 2.2213

C[C@@H](C#N)[S@](C)=O, C4H7NOS:

Harmonic vibrations (cm^-1): 69, 132, 207, 210, 222, 226, 305, 354, 377, 449, 547, 686, 717, 859, 950, 959, 1034, 1098, 1109, 1127, 1217, 1329, 1337, 1416, 1457, 1474, 1502, 1507, 2286, 3045, 3056, 3069, 3142, 3153, 3154, 3162
Zero-point energy: 2.910 eV
Entropy at 298.15 K (vibrations below 60 cm^-1 counted as 60): 375.4 J/(mol K)
Rotational constants (GHz): 3.276, 1.859, 1.291

14
C4H7NOS
H 0.7310 1.0857 -0.1314
S -0.9849 -0.5003 -0.5888
N 1.9604 -1.4466 1.3122
C 1.2148 -0.6322 0.9661
C 0.2400 0.3450 0.5022
H 0.1610 1.5883 2.2594
O -1.8323 0.5900 -1.1153
C -0.5225 1.0133 1.6393
H 0.9388 -1.6000 -1.4916
H -1.2718 1.6779 1.2167
C 0.1749 -0.9333 -1.8873
H -1.0147 0.2675 2.2603
H -0.4015 -1.4388 -2.6575
H 0.6067 -0.0165 -2.2841

C=CCCOCc1ccc(C#N)cc1, C12H13NO:

Harmonic vibrations (cm^-1): 23, 27, 51, 75, 110, 126, 155, 230, 236, 253, 322, 355, 401, 407, 426, 470, 543, 550, 578, 653, 685, 706, 740, 824, 839, 846, 861, 873, 940, 966, 979, 997, 1028, 1038, 1043, 1056, 1093, 1127, 1158, 1172, 1194, 1218, 1233, 1254, 1276, 1303, 1317, 1319, 1337, 1366, 1396, 1424, 1446, 1460, 1482, 1494, 1525, 1546, 1614, 1661, 1694, 2281, 2992, 3000, 3032, 3046, 3082, 3092, 3140, 3165, 3178, 3196, 3209, 3211, 3234
Zero-point energy: 6.037 eV
Entropy at 298.15 K (vibrations below 60 cm^-1 counted as 60): 488.0 J/(mol K)
Rotational constants (GHz): 1.223, 0.338, 0.281

27
C12H13NO
H 1.3928 2.6114 -3.3045
C 1.7712 1.7343 -0.0460
C 1.8220 2.5133 -1.2039
C 0.2801 -1.4941 -1.3813
H -0.8263 -0.3914 4.3213
C -1.5185 -0.6360 3.5287
C -1.5667 -1.3243 0.0614
H -0.4263 -1.5838 -2.2148
H -2.2625 -1.5894 -0.7428
C 0.8437 0.7115 -2.4591
H 0.4717 0.3171 -3.3959
O -0.3101 -1.9348 -0.1827
C 2.3457 3.8474 -1.1486
H -1.4625 -0.2344 0.0790
H -0.1753 -1.8693 2.5039
H 1.2108 -0.1610 0.7875
H 2.1277 2.1428 0.8883
C 1.2637 0.4455 -0.1057
H 1.1103 -2.1744 -1.5730
N 2.7682 4.9250 -1.1073
C 0.7980 -0.0765 -1.3116
H -2.5087 -0.2014 3.5826
H -3.0740 -1.4030 1.5671
C 1.3572 1.9996 -2.4151
C -1.1729 -1.4469 2.5299
H -2.1794 -2.9067 1.3437
C -2.0800 -1.8207 1.3990

CC(=O)c1cccc(NC(=O)CC#N)c1, C11H10N2O2:

Harmonic vibrations (cm^-1): 21, 42, 60, 80, 85, 121, 151, 177, 232, 259, 309, 345, 351, 369, 425, 474, 501, 506, 543, 557, 606, 624, 649, 679, 702, 748, 811, 929, 931, 934, 949, 952, 972, 989, 1004, 1016, 1047, 1106, 1117, 1186, 1224, 1232, 1276, 1298, 1312, 1330, 1356, 1398, 1453, 1471, 1477, 1487, 1518, 1594, 1647, 1655, 1748, 1759, 2296, 3048, 3085, 3119, 3134, 3167, 3171, 3201, 3219, 3262, 3593
Zero-point energy: 5.213 eV
Entropy at 298.15 K (vibrations below 60 cm^-1 counted as 60): 500.2 J/(mol K)
Rotational constants (GHz): 1.277, 0.313, 0.252

25
C11H10N2O2
C -0.7791 0.1464 -3.5065
H -1.2892 -3.3774 -1.3752
C -1.0467 -1.1762 -2.8367
N 1.5795 1.5749 4.5840
H 0.1039 -1.7804 2.3587
H 0.6266 3.6476 2.3866
C -0.6125 -2.7224 0.5676
N 0.5475 0.6288 1.5254
O -1.5133 -2.1116 -3.4544
H 0.2741 0.4124 -3.4196
C 0.0589 -0.4095 0.7059
C 0.8115 1.9116 1.1743
C 1.4825 2.1667 3.5954
H 0.7149 0.3777 2.4869
H -1.0555 0.0688 -4.5526
O 0.6742 2.3896 0.0671
H -0.7521 -3.6810 1.0458
C 1.3248 2.8169 2.3002
H 2.2788 3.2261 1.9732
C -0.7200 -1.3202 -1.3811
H -0.0794 0.7240 -1.0996
C -0.1296 -1.6527 1.3091
C -0.9115 -2.5614 -0.7775
H -1.3547 0.9404 -3.0312
C -0.2335 -0.2392 -0.6459

CO[C@@]12CN(C(N)=O)[C@@H](Cl)[C@@]1(C)CCCC[C@H]2C#N, C13H20ClN3O2:

Harmonic vibrations (cm^-1): 47, 58, 85, 94, 107, 135, 143, 160, 169, 194, 210, 225, 252, 266, 271, 286, 304, 324, 336, 355, 366, 391, 395, 408, 462, 478, 491, 515, 534, 580, 586, 626, 643, 707, 733, 751, 782, 797, 821, 862, 881, 894, 907, 951, 958, 985, 1009, 1033, 1067, 1079, 1091, 1106, 1119, 1142, 1150, 1154, 1180, 1183, 1193, 1224, 1227, 1247, 1268, 1272, 1284, 1300, 1305, 1332, 1341, 1343, 1361, 1386, 1400, 1401, 1403, 1409, 1419, 1450, 1480, 1483, 1492, 1496, 1503, 1510, 1513, 1516, 1517, 1539, 1640, 1771, 2288, 3022, 3032, 3033, 3039, 3043, 3046, 3054, 3066, 3071, 3092, 3106, 3110, 3110, 3114, 3132, 3137, 3138, 3146, 3556, 3684
Zero-point energy: 8.981 eV
Entropy at 298.15 K (vibrations below 60 cm^-1 counted as 60): 572.7 J/(mol K)
Rotational constants (GHz): 0.520, 0.311, 0.256

39
C13H20ClN3O2
C -1.8851 -1.1461 1.8233
H 0.1747 1.1259 -2.5616
O 1.0569 -1.0417 0.7066
C 0.8485 1.4250 0.5815
H -2.3210 -3.1545 1.3256
H -2.8685 -1.6541 -0.6403
N 0.5829 -0.0328 3.9986
H 2.8125 3.5337 -2.7760
C -0.0414 -0.0196 3.0251
H 2.9350 -0.1866 0.4081
H -2.0309 -3.1415 -0.9988
H 2.3882 1.9070 -3.0131
C 0.5976 0.6579 -1.6766
H -1.0816 -1.3750 -2.3357
Cl 1.8388 -0.4895 -2.4071
O 2.1647 3.6081 -0.4183
H -1.9958 -1.4512 2.8630
C 1.8931 2.7262 -1.2089
H 0.1584 2.2100 0.8947
N 1.2118 1.5955 -0.8136
H 1.7180 1.4897 1.2290
C -0.8356 -0.0028 1.7898
H -0.6253 -2.7580 1.1125
H -2.8484 -0.7221 1.5328
C 2.4022 -0.8270 1.1121
H -1.3816 0.9421 1.8056
H 2.8595 -1.8120 1.0993
H -2.5040 0.5729 -0.2320
H 2.4676 -0.4199 2.1206
C -1.6379 -2.3836 0.9649
C -0.4834 -0.0240 -0.8067
H -2.1157 0.8387 -1.9242
N 2.1856 2.7803 -2.5525
H -1.4715 1.9266 -0.6960
C -1.7148 0.8859 -0.9114
C -1.9097 -2.1673 -0.5222
H 0.1017 -2.0343 -1.2261
C 0.1602 0.0571 0.6071
C -0.8058 -1.4391 -1.2791

CO[C@@]12CN(C(N)=O)[C@@H](Cl)[C@]1(C)CCCC[C@H]2C#N, C13H20ClN3O2:

Harmonic vibrations (cm^-1): 38, 58, 73, 98, 123, 133, 149, 161, 167, 198, 209, 225, 238, 256, 272, 292, 322, 328, 347, 362, 372, 384, 399, 427, 465, 488, 494, 511, 548, 577, 588, 617, 658, 672, 738, 746, 780, 813, 832, 837, 883, 892, 925, 970, 976, 1000, 1012, 1018, 1059, 1075, 1098, 1114, 1123, 1136, 1142, 1152, 1176, 1181, 1188, 1209, 1232, 1252, 1257, 1269, 1286, 1289, 1314, 1325, 1332, 1356, 1359, 1378, 1385, 1401, 1405, 1408, 1422, 1442, 1484, 1488, 1492, 1496, 1500, 1503, 1509, 1514, 1519, 1540, 1640, 1777, 2284, 3017, 3020, 3033, 3044, 3046, 3050, 3061, 3065, 3070, 3076, 3082, 3094, 3102, 3117, 3142, 3144, 3148, 3154, 3558, 3683
Zero-point energy: 8.982 eV
Entropy at 298.15 K (vibrations below 60 cm^-1 counted as 60): 571.5 J/(mol K)
Rotational constants (GHz): 0.458, 0.341, 0.254

39
C13H20ClN3O2
H 2.6728 2.4778 1.3761
H -2.3617 2.3045 2.3177
H 1.2317 -0.8787 2.4348
H -0.2974 -2.7708 -4.2590
H -1.4065 -1.7890 2.0091
C -2.0816 1.5299 1.6016
H -0.3763 2.7085 1.0385
C 1.0811 -1.5535 1.5968
H 1.5829 2.8706 0.0329
H -0.4417 -3.3173 -2.6580
C 1.4560 -0.2022 -1.1024
H 2.4208 -0.5057 -0.6922
C 2.1557 2.0749 0.5105
C -0.5935 1.2395 -0.5122
N -0.3456 -2.5331 -3.2832
N 0.6979 -1.3420 -1.5839
C 0.5644 -1.5564 -2.9463
C -1.1957 2.1843 0.5498
H -3.0111 1.1945 1.1320
H -2.1493 -0.8738 0.7280
C -0.1689 2.0648 -1.6500
H -1.2326 -1.8043 -0.9511
H -1.3769 0.5808 -0.8973
H -2.1257 0.0824 3.1680
H -0.5070 0.6306 2.7780
C 0.5731 0.3472 0.0289
H 2.8912 1.6989 -0.2017
C 0.0169 -0.9734 0.6631
H 2.0394 -1.6912 1.0996
O 1.3240 1.0333 1.0027
C -0.2020 -1.8387 -0.6024
Cl 0.0155 -3.6267 -0.2810
C -1.4661 0.3478 2.3412
H 0.7532 -2.5184 1.9730
O 1.1730 -0.8983 -3.7636
N 0.1557 2.7528 -2.5216
C -1.3096 -0.8694 1.4294
H 1.6262 0.4833 -1.9277
H -1.7824 2.9365 0.0217